## Reaction energies (calculated, gas phase, 298.15 K, ±3 kJ/mol)

reaction: type; ΔH (kJ/mol); Gibbs energy of reaction (kJ/mol)
NC(C(=O)OCC(F)(F)F)C(F)(F)F + O ⇌ NC(C(=O)O)C(F)(F)F + OCC(F)(F)F: hydrolysis of the C(=O)-O bond; 6.4; -1.1
O=C(NCC(F)(F)F)c1ccccc1 + O ⇌ NCC(F)(F)F + O=C(O)c1ccccc1: hydrolysis of the C(=O)-N bond; 10.8; 4.4
CC(=O)NC1CCC(C(C)(C)C)C1=O + CN ⇌ CN=C1C(NC(C)=O)CCC1C(C)(C)C + O: imine formation with methylamine; 0.8; 9.6
CC(C)(C)C=COCc1ccc(C#N)cc1 + Br ⇌ CC(C)(C)C(Br)COCc1ccc(C#N)cc1: addition of hydrogen bromide to the C=C bond; -56.5; -10.5